Computed isomers (isolated molecules, 298.15 K)

C10H17N (±0.5 kcal/mol)

isomer: ΔH relative to the lowest isomer listed (kcal/mol)
C1C[C@H]2CC[C@H]2[C@@H]2C[C@@H]2CN1: 25.4
C1C[C@H]2C[C@H]3CC[C@H]3C[C@H]2N1: 0.2
C1CN[C@H]2C[C@H]3CC[C@H]3[C@@H]2C1: 0.0

C12H11FN2O3 (±0.8 kcal/mol)

O=Cc1cc([C@H](CCO)c2ccc(F)nc2)on1: 75.8
OCCc1cncc(Oc2cccc(O)c2F)n1: 50.3
CC(=O)N[C@H]1C(=O)NC(=O)[C@H]1c1ccc(F)cc1: 0.0

C4H6O3 (±0.17 kcal/mol)

O[C@H]1O[C@@H]1[C@H]1CO1: 3.5
O[C@H]1O[C@@H]1[C@@H]1CO1: 2.7
O[C@H]1O[C@H]1[C@@H]1CO1: 1.2
O[C@H]1O[C@H]1[C@H]1CO1: 0.0

C10H11NOS (±0.6 kcal/mol)

O=C1N[C@H](c2cccs2)[C@H]1C1CC1: 26.8
C=CC[C@H]1NC(=O)[C@H]1c1cccs1: 20.1
C=C(C)[C@H]1NC(=O)[C@@H]1c1cccs1: 17.2
N#CCCSCOc1ccccc1: 14.1
COc1ccc(CSCC#N)cc1: 14.1
O=C1N[C@H](S)[C@H]1Cc1ccccc1: 1.2
Cc1ccc([C@H]2C(=O)N[C@H]2S)cc1: 0.2
O=C1[C@@H](S)CC[C@H]1c1ccncc1: 0.0

C7H14O2S (±0.2 kcal/mol)

C=CCC[C@H](CO)[S@@](C)=O: 0.4
C=CCC[C@H](CO)[S@](C)=O: 0.0

C6H11NO3 (±0.5 kcal/mol)

CC(=O)C[C@H](C)C[N+](=O)[O-]: 87.9
C[C@H](CC(N)=O)CC(=O)O: 0.0

C8H12O3S (±0.2 kcal/mol)

COC(=O)C/C=C\C(=O)CSC: 0.1
COC(=O)C/C=C/C(=O)CSC: 0.0

C15H29N5O3 (±0.3 kcal/mol)

CC(=O)N[C@H](O)[C@@H]1CNCC[C@H](NC(=O)[C@@H]2CNCCCN2)C1: 7.3
CC(=O)N[C@H](O)[C@H]1CNCC[C@@H](NC(=O)[C@H]2CNCCCN2)C1: 2.8
CC(=O)N[C@H](O)[C@H]1CNCC[C@@H](NC(=O)[C@@H]2CNCCCN2)C1: 1.6
CC(=O)N[C@H](O)[C@@H]1CNCC[C@H](NC(=O)[C@H]2CNCCCN2)C1: 0.0